**Calculated enthalpies of isomers (isolated molecules, 298.15 K)**

C14H15N5O (±1.3 kJ/mol)

| isomer | ΔH relative to the lowest isomer listed (kJ/mol) |
| --- | --- |
| CCc1cc(/N=C/c2ccnc(N)c2)cnc1/C=N/O | 0.0 |
| CCc1cc(/N=C/c2ccnc(N)c2)cnc1/C=N\O | 1.8 |
| CCc1cc(/N=C\c2ccnc(N)c2)cnc1/C=N/O | 18.1 |
| CCc1cc(/N=C\c2ccnc(N)c2)cnc1/C=N\O | 19.5 |

C11H9ClO4 (±3 kJ/mol)

| isomer | ΔH relative to the lowest isomer listed (kJ/mol) |
| --- | --- |
| CC(=O)OC(=O)CC(=O)c1ccc(Cl)cc1 | 0.0 |
| O=C(O)CC(=O)CC(=O)c1ccc(Cl)cc1 | 0.9 |
| O=C(O)C(=O)CCC(=O)c1ccc(Cl)cc1 | 8.0 |
| O=C(/C=C(\O)C(=O)O)Cc1ccc(Cl)cc1 | 12.9 |
| O=C(O)CC(=O)C(=O)Cc1ccc(Cl)cc1 | 20.0 |
| COC(=O)C(=O)CC(=O)c1ccc(Cl)cc1 | 69.7 |